Acidities, calculated (gas phase, 298.15 K, from a machine-learned potential, ±2 kJ/mol)

CS(=O)(=O)CC=CBr:

ion formed	atom	deprotonation enthalpy (kJ/mol)
CS(=O)(=O)[CH-]C=CBr	C	1448
[CH2-]S(=O)(=O)CC=CBr	C	1514

C=CN1CCN(N)CC1:

ion formed	atom	deprotonation enthalpy (kJ/mol)
C=CN1CCN([NH-])CC1	N	1619

O=C(Oc1cncnc1C=Nc1ccccc1)C1CCCCC1:

ion formed	atom	deprotonation enthalpy (kJ/mol)
O=C(Oc1cncnc1C=Nc1ccccc1)[C-]1CCCCC1	C	1466

CS(=O)(=O)CC(O)O:

ion formed	atom	deprotonation enthalpy (kJ/mol)
CS(=O)(=O)CC([O-])O	O	1454
[CH2-]S(=O)(=O)CC(O)O	C	1482
CS(=O)(=O)[CH-]C(O)O	C	1502